# Calculated conformers (isolated molecules, atoms numbered as in the SMILES, hydrogens last, ±0.1 kcal/mol)

## COc1nc(C)cc(OCN)n1

conformer: shape, relative energy (kcal/mol)
1: C1-O2-C3-N4 -1°; C7-C8-O9-C10 -179°; C8-O9-C10-N11 -73°; O9-C10-N11-H22 66°, 0.00
2: C1-O2-C3-N4 1°; C7-C8-O9-C10 -179°; C8-O9-C10-N11 179°; O9-C10-N11-H22 61°, 1.73
3: C1-O2-C3-N4 180°; C7-C8-O9-C10 178°; C8-O9-C10-N11 74°; O9-C10-N11-H22 -64°, 2.02
4: C1-O2-C3-N4 0°; C7-C8-O9-C10 -180°; C8-O9-C10-N11 180°; O9-C10-N11-H22 61°, 2.50
5: C1-O2-C3-N4 -180°; C7-C8-O9-C10 180°; C8-O9-C10-N11 -180°; O9-C10-N11-H22 61°, 3.40

## CC(C)(C)[C@H]1C(=O)OC[C@H]1O

1: C1-C2-C5-C6 71°; C9-C10-O11-H25 55°, 0.00
2: C1-C2-C5-C6 -171°; C9-C10-O11-H25 175°, 0.60
3: C1-C2-C5-C6 174°; C9-C10-O11-H25 -162°, 2.68
4: C1-C2-C5-C6 55°; C9-C10-O11-H25 57°, 3.79

## CC(C)(C)[C@H]1C(=O)OC[C@@H]1O

1: C1-C2-C5-C6 -170°; C9-C10-O11-H25 174°, 0.00
2: C1-C2-C5-C6 -170°; C9-C10-O11-H25 79°, 0.93
3: C1-C2-C5-C6 -61°; C9-C10-O11-H25 -59°, 1.15